Electron affinities of radicals (calculated, gas phase, 298.15 K, ±3 kJ/mol)

radical	anion	electron affinity (kJ/mol)
ON=CC(NC1[N]CCCCCO1)c1ccccc1	ON=CC(NC1[N-]CCCCCO1)c1ccccc1	155.4
CC(C)(C)C1C[C](Cc2ccccc2)C(=O)O1	CC(C)(C)C1C[C-](Cc2ccccc2)C(=O)O1	174.9
[O]N=CC(NC1NCCCCCO1)c1ccccc1	[O-]N=CC(NC1NCCCCCO1)c1ccccc1	181.2
Cc1cnnc([NH])c1	Cc1cnnc([NH-])c1	218.9
ON=CC([N]C1NCCCCCO1)c1ccccc1	ON=CC([N-]C1NCCCCCO1)c1ccccc1	221.9